Calculated bonds broken and formed (isolated molecules, 298.15 K, bond dissociation enthalpies in kJ/mol, ±2 kJ/mol):

1-isopropenylnaphthalene, C=C(C)c1cccc2ccccc12 + bromine, BrBr -> C=C(C)Br + 1-bromonaphthalene, Brc1cccc2ccccc12: ΔH -16.0 kJ/mol
  broken: C-C in 1-isopropenylnaphthalene, C=C(C)c1cccc2ccccc12 466.4, Br-Br in bromine, BrBr 192.5
  formed: C-Br in C=C(C)Br 330.6, C-Br in 1-bromonaphthalene, Brc1cccc2ccccc12 344.3

CC(F)CC(C)(C)C + bromine, BrBr -> CC(C)(C)Br + CC(F)CBr: ΔH -41.0 kJ/mol
  broken: C-C in CC(F)CC(C)(C)C 361.5, Br-Br in bromine, BrBr 192.5
  formed: C-Br in CC(C)(C)Br 297.3, C-Br in CC(F)CBr 297.7

N#Cc1ccc(NC(=O)O)cc1 + methane, C -> Cc1ccc(NC(=O)O)cc1 + hydrogen cyanide, C#N: ΔH 39.7 kJ/mol
  broken: C-C in N#Cc1ccc(NC(=O)O)cc1 564.4, C-H in methane, C 438.0
  formed: C-C in Cc1ccc(NC(=O)O)cc1 434.4, C-H in hydrogen cyanide, C#N 528.3

CN(C)COC(=S)Cc1ccc([N+](=O)[O-])cc1 + ammonia, N -> NCOC(=S)Cc1ccc([N+](=O)[O-])cc1 + dimethylamine, CNC: ΔH 24.0 kJ/mol
  broken: C-N in CN(C)COC(=S)Cc1ccc([N+](=O)[O-])cc1 355.1, N-H in ammonia, N 448.6
  formed: C-N in NCOC(=S)Cc1ccc([N+](=O)[O-])cc1 387.1, N-H in dimethylamine, CNC 392.6